Enthalpies of isomers, computed (isolated molecules, 298.15 K)

C5H9BO2S (±0.018 eV):

isomer: enthalpy above the lowest of these (eV)
C=C(/C=C/SC)B(O)O: 0.841
OB(O)/C=C(\S)C1CC1: 0.966
OB(O)C1=CCC[C@H]1S: 0.000

C13H17NO2 (±0.011 eV):

O=[N+]([O-])[C@@H]1CC[C@@H](Cc2ccccc2)CC1: 0.000
O=[N+]([O-])[C@@H]1CC[C@H](Cc2ccccc2)CC1: 0.060

C5H7NO4 (±0.02 eV):

O=C(O)[C@H]1C(=O)N[C@H]1CO: 0.582
COC(=O)C(=O)C(=O)CN: 1.538
NC(=O)[C@H]1C[C@@H](O)C(=O)O1: 0.000
CC(=O)C[C@H]1O[C@@H]1[N+](=O)[O-]: 4.670
O=C(CO)O/N=C/[C@H]1CO1: 3.744
O=CCC(=O)NCC(=O)O: 0.093
CO/C=C/C(=O)C[N+](=O)[O-]: 4.470
NC(=O)CC(=O)C(=O)CO: 0.693
C=CCC(=O)OC[N+](=O)[O-]: 3.871
C[C@H]1COC(=O)[C@H]1[N+](=O)[O-]: 3.235
COC(=O)/C(C)=C/[N+](=O)[O-]: 3.858
COCC(=O)C(=O)C(N)=O: 1.483

C7H6F3NO3 (±0.01 eV):

N#CC[C@H](O)/C=C\C(=O)OC(F)(F)F: 0.037
N#CC[C@H](O)/C=C/C(=O)OC(F)(F)F: 0.000

C10H14N2 (±0.02 eV):

C#CC[C@H](C)c1cnn(CC)c1: 2.196
c1ncc(CC2CCCC2)cn1: 0.143
c1cc2c(cn1)CCNCCC2: 0.315
c1cnc2c(c1)CCCCNC2: 0.387
NC[C@H]1Cc2ccccc2CN1: 0.000

C10H8N2O2 (±0.01 eV):

C/C(=C\[N+](=O)[O-])c1ccc(C#N)cc1: 0.000
C/C(=C/[N+](=O)[O-])c1ccc(C#N)cc1: 0.058

C14H19NS (±0.011 eV):

c1ccc(CC[N@]2[C@H]3CCCCS[C@H]32)cc1: 0.000
c1ccc(CC[N@]2[C@@H]3CCCCS[C@H]32)cc1: 0.548
c1ccc(CC[N@@]2[C@H]3CCCCS[C@H]32)cc1: 0.202
c1ccc(CC[N@]2[C@H]3CCCCS[C@@H]32)cc1: 0.501

C9H12FN (±0.02 eV):

CCC[C@H](F)c1ccncc1: 0.115
C[C@H](CN)c1ccc(F)cc1: 0.065
NC[C@H](F)Cc1ccccc1: 0.000